Calculated electron affinities of radicals (gas phase, 298.15 K, from a machine-learned potential, ±0.5 kcal/mol)

radical: anion, electron affinity (kcal/mol)
- C=C[N]C(C=C)B(O)O: C=C[N-]C(C=C)B(O)O, 41.9
- CC([CH]C=O)CCN: CC([CH-]C=O)CCN, 47.3
- CC(CC=O)CC[NH]: CC(CC=O)CC[NH-], 25.7
- [CH2]C(=O)c1cccc(C(=O)CCl)c1: [CH2-]C(=O)c1cccc(C(=O)CCl)c1, 57.4
- CC(=O)c1cccc(C(=O)[CH]Cl)c1: CC(=O)c1cccc(C(=O)[CH-]Cl)c1, 58.3